## Computed reaction energies (isolated molecules, 298.15 K, from a machine-learned potential, ±5 kJ/mol)

reaction,type,ΔH (kJ/mol),ΔG (kJ/mol)
C#CC12CCNCCC1C(C(=O)Oc1nccs1)NCC2 + O[N+](=O)[O-] (nitric acid) → C#CC12CCNCCC1C(C(=O)Oc1ncc([N+](=O)[O-])s1)NCC2 + O (water),nitration of the aromatic ring with nitric acid,-96,-90
C#CC12CCNCCC1C(C(=O)Oc1nccs1)NCC2 + ClCl (chlorine) → C#CC12CCNCCC1C(C(=O)Oc1ncc(Cl)s1)NCC2 + Cl (hydrogen chloride),chlorination of the aromatic ring,-97,-95
C#CC12CCNCCC1C(C(=O)Oc1nccs1)NCC2 + O (water) → C#CC12CCNCCC1C(C(=O)O)NCC2 + Oc1nccs1,hydrolysis of the C(=O)-O bond,-24,-32
C#CC12CCNCCC1C(C(=O)Oc1nccs1)NCC2 + ClCl (chlorine) → C#CC12CCNCCC1C(C(=O)Oc1nccs1)NCC2Cl + Cl (hydrogen chloride),chlorination of a saturated carbon,-110,-108
C#CC12CCNCCC1C(C(=O)Oc1nccs1)NCC2 + O[N+](=O)[O-] (nitric acid) → C#CC12CCNCCC1C(C(=O)Oc1nc([N+](=O)[O-])cs1)NCC2 + O (water),nitration of the aromatic ring with nitric acid,-87,-81
C#CC12CCNCCC1C(C(=O)Oc1nccs1)NCC2 + C (methane) → C#C (acetylene) + CC12CCNCCC1C(C(=O)Oc1nccs1)NCC2,exchange of groups with methane,53,53
C#CC12CCNCCC1C(C(=O)Oc1nccs1)NCC2 + ClCl (chlorine) → C#CC12CCNCCC1C(C(=O)Oc1nc(Cl)cs1)NCC2 + Cl (hydrogen chloride),chlorination of the aromatic ring,-105,-102